## Bond dissociation enthalpies, calculated (isolated molecules, 298.15 K, some bonds left out, ±0.5 kcal/mol)

### CN(CC#N)C(=O)CS(C)(=O)=O

bond: radicals formed; bond dissociation enthalpy (kcal/mol)
C-N: methyl radical ([CH3]) + CS(=O)(=O)CC(=O)[N]CC#N; 91.6
C-N: C[N]C(=O)CS(C)(=O)=O + [CH2]C#N; 79.8
C-C: [CH2]N(C)C(=O)CS(C)(=O)=O + [C]#N; 109.4
C-N: C[N]CC#N + CS(=O)(=O)C[C]=O; 94.5
C-C: CN([C]=O)CC#N + [CH2]S(C)(=O)=O; 88.9
C-S: [CH2]C(=O)N(C)CC#N + C[S](=O)=O; 68.1
C-S: CN(CC#N)C(=O)C[S](=O)=O + methyl radical ([CH3]); 74.8
C-H: [CH2]N(CC#N)C(=O)CS(C)(=O)=O + hydrogen atom ([H]); 94.7
C-H: CN([CH]C#N)C(=O)CS(C)(=O)=O + hydrogen atom ([H]); 84.8
C-H: CN(CC#N)C(=O)[CH]S(C)(=O)=O + hydrogen atom ([H]); 101.6
C-H: [CH2]S(=O)(=O)CC(=O)N(C)CC#N + hydrogen atom ([H]); 104.6

### CN(CC#N)C(=O)C[N+](=O)[O-]

C-N: methyl radical ([CH3]) + N#CC[N]C(=O)C[N+](=O)[O-]; 90.6
C-N: C[N]C(=O)C[N+](=O)[O-] + [CH2]C#N; 79.4
C-C: [CH2]N(C)C(=O)C[N+](=O)[O-] + [C]#N; 109.1
C-N: C[N]CC#N + O=[C]C[N+](=O)[O-]; 91.4
C-C: CN([C]=O)CC#N + [CH2][N+](=O)[O-]; 81.6
C-H: [CH2]N(CC#N)C(=O)C[N+](=O)[O-] + hydrogen atom ([H]); 95.2
C-H: CN([CH]C#N)C(=O)C[N+](=O)[O-] + hydrogen atom ([H]); 84.8
C-H: CN(CC#N)C(=O)[CH][N+](=O)[O-] + hydrogen atom ([H]); 99.8
C-N: [CH2]C(=O)N(C)CC#N + O=[N+][O-]; 52.6

### CN(CC#N)C(=O)Cc1ccc(C#N)cc1

C-N: methyl radical ([CH3]) + N#CC[N]C(=O)Cc1ccc(C#N)cc1; 91.4
C-N: C[N]C(=O)Cc1ccc(C#N)cc1 + [CH2]C#N; 79.8
C-C: [CH2]N(C)C(=O)Cc1ccc(C#N)cc1 + [C]#N; 109.6
C-N: C[N]CC#N + N#Cc1ccc(C[C]=O)cc1; 91.9
C-C: CN([C]=O)CC#N + [CH2]c1ccc(C#N)cc1; 73.7
C-C: [CH2]C(=O)N(C)CC#N + N#Cc1cc[c]cc1; 100.1
C-C: CN(CC#N)C(=O)Cc1cc[c]cc1 + [C]#N; 133.6
C-H: [CH2]N(CC#N)C(=O)Cc1ccc(C#N)cc1 + hydrogen atom ([H]); 94.5
C-H: CN([CH]C#N)C(=O)Cc1ccc(C#N)cc1 + hydrogen atom ([H]); 85.0
C-H: CN(CC#N)C(=O)[CH]c1ccc(C#N)cc1 + hydrogen atom ([H]); 88.0
C-H: CN(CC#N)C(=O)Cc1[c]cc(C#N)cc1 + hydrogen atom ([H]); 113.2
C-H: CN(CC#N)C(=O)Cc1c[c]c(C#N)cc1 + hydrogen atom ([H]); 114.5

### CN(CC(=O)O)C(=O)CC#N

C-N: methyl radical ([CH3]) + N#CCC(=O)[N]CC(=O)O; 90.9
C-N: C[N]C(=O)CC#N + [CH2]C(=O)O; 86.1
C-C: [CH2]N(C)C(=O)CC#N + O=[C]O; 85.0
C-O: CN(C[C]=O)C(=O)CC#N + hydroxyl radical ([OH]); 109.8
C-N: C[N]CC(=O)O + N#CC[C]=O; 93.2
C-C: CN([C]=O)CC(=O)O + [CH2]C#N; 77.8
C-C: [CH2]C(=O)N(C)CC(=O)O + [C]#N; 114.9
C-H: [CH2]N(CC(=O)O)C(=O)CC#N + hydrogen atom ([H]); 94.7
C-H: CN([CH]C(=O)O)C(=O)CC#N + hydrogen atom ([H]); 90.6
C-H: CN(CC(=O)O)C(=O)[CH]C#N + hydrogen atom ([H]); 92.9

### CN(CC(=O)O)C(=O)CC(=O)O

C-N: methyl radical ([CH3]) + O=C(O)C[N]C(=O)CC(=O)O; 92.6
C-N: C[N]C(=O)CC(=O)O + [CH2]C(=O)O; 86.5
C-C: [CH2]N(C)C(=O)CC(=O)O + O=[C]O; 84.5
C-O: CN(C[C]=O)C(=O)CC(=O)O + hydroxyl radical ([OH]); 110.1
C-N: C[N]CC(=O)O + O=[C]CC(=O)O; 93.9
C-C: CN([C]=O)CC(=O)O + [CH2]C(=O)O; 83.2
C-C: [CH2]C(=O)N(C)CC(=O)O + O=[C]O; 89.4
C-O: CN(CC(=O)O)C(=O)C[C]=O + hydroxyl radical ([OH]); 111.7
C-H: [CH2]N(CC(=O)O)C(=O)CC(=O)O + hydrogen atom ([H]); 94.6
C-H: CN([CH]C(=O)O)C(=O)CC(=O)O + hydrogen atom ([H]); 93.7
O-H: CN(CC([O])=O)C(=O)CC(=O)O + hydrogen atom ([H]); 112.0
C-H: CN(CC(=O)O)C(=O)[CH]C(=O)O + hydrogen atom ([H]); 93.5
O-H: CN(CC(=O)O)C(=O)CC([O])=O + hydrogen atom ([H]); 112.3

### CN(CC(=O)O)C(=O)CC(C)(C)C

C-N: methyl radical ([CH3]) + CC(C)(C)CC(=O)[N]CC(=O)O; 90.4
C-N: C[N]C(=O)CC(C)(C)C + [CH2]C(=O)O; 85.3
C-C: [CH2]N(C)C(=O)CC(C)(C)C + O=[C]O; 84.3
C-O: CN(C[C]=O)C(=O)CC(C)(C)C + hydroxyl radical ([OH]); 109.5
C-N: C[N]CC(=O)O + CC(C)(C)C[C]=O; 89.7
C-C: CN([C]=O)CC(=O)O + [CH2]C(C)(C)C; 86.8
C-C: [CH2]C(=O)N(C)CC(=O)O + tert-butyl radical (C[C](C)C); 83.0
C-C: C[C](C)CC(=O)N(C)CC(=O)O + methyl radical ([CH3]); 86.0
C-H: [CH2]N(CC(=O)O)C(=O)CC(C)(C)C + hydrogen atom ([H]); 93.7
C-H: CN([CH]C(=O)O)C(=O)CC(C)(C)C + hydrogen atom ([H]); 87.3
O-H: CN(CC([O])=O)C(=O)CC(C)(C)C + hydrogen atom ([H]); 110.7
C-H: CN(CC(=O)O)C(=O)[CH]C(C)(C)C + hydrogen atom ([H]); 94.6
C-H: [CH2]C(C)(C)CC(=O)N(C)CC(=O)O + hydrogen atom ([H]); 102.1

### CN(CC(=O)O)C(=O)CC1CC1

C-N: methyl radical ([CH3]) + O=C(O)C[N]C(=O)CC1CC1; 90.5
C-N: C[N]C(=O)CC1CC1 + [CH2]C(=O)O; 85.2
C-C: [CH2]N(C)C(=O)CC1CC1 + O=[C]O; 85.7
C-O: CN(C[C]=O)C(=O)CC1CC1 + hydroxyl radical ([OH]); 109.2
C-N: C[N]CC(=O)O + O=[C]CC1CC1; 90.3
C-C: CN([C]=O)CC(=O)O + [CH2]C1CC1; 83.7
C-C: [CH2]C(=O)N(C)CC(=O)O + [CH]1CC1; 94.8
C-H: [CH2]N(CC(=O)O)C(=O)CC1CC1 + hydrogen atom ([H]); 93.3
C-H: CN([CH]C(=O)O)C(=O)CC1CC1 + hydrogen atom ([H]); 87.0
O-H: CN(CC([O])=O)C(=O)CC1CC1 + hydrogen atom ([H]); 110.6
C-H: CN(CC(=O)O)C(=O)[CH]C1CC1 + hydrogen atom ([H]); 89.8
C-H: CN(CC(=O)O)C(=O)C[C]1CC1 + hydrogen atom ([H]); 105.7
C-H: CN(CC(=O)O)C(=O)CC1[CH]C1 + hydrogen atom ([H]); 108.7

### CN(CC(=O)O)C(=O)CCCO

C-N: methyl radical ([CH3]) + O=C(O)C[N]C(=O)CCCO; 90.9
C-C: [CH2]N(C)C(=O)CCCO + O=[C]O; 84.8
C-O: CN(C[C]=O)C(=O)CCCO + hydroxyl radical ([OH]); 109.5
C-N: C[N]CC(=O)O + O=[C]CCCO; 92.3
C-C: CN([C]=O)CC(=O)O + [CH2]CCO; 89.5
C-C: [CH2]C(=O)N(C)CC(=O)O + [CH2]CO; 88.8
C-C: [CH2]CC(=O)N(C)CC(=O)O + [CH2]O; 89.5
C-O: [CH2]CCC(=O)N(C)CC(=O)O + hydroxyl radical ([OH]); 96.6
C-H: [CH2]N(CC(=O)O)C(=O)CCCO + hydrogen atom ([H]); 94.5
C-H: CN([CH]C(=O)O)C(=O)CCCO + hydrogen atom ([H]); 87.9
O-H: CN(CC([O])=O)C(=O)CCCO + hydrogen atom ([H]); 111.0
C-H: CN(CC(=O)O)C(=O)[CH]CCO + hydrogen atom ([H]); 94.4
C-H: CN(CC(=O)O)C(=O)C[CH]CO + hydrogen atom ([H]); 99.0
C-H: CN(CC(=O)O)C(=O)CC[CH]O + hydrogen atom ([H]); 92.8
O-H: CN(CC(=O)O)C(=O)CCC[O] + hydrogen atom ([H]); 106.8